Distorted molecules, computed positions (Å) and forces (kcal/mol/Å, ±0.2). Atoms in the order of the SMILES, hydrogens last

# CC(=O)O[C@@H](C[S@@](C)=O)[C@@H]1CO1

Energy above the relaxed shape: 29.3 kcal/mol

Positions:
C1 -0.344 -3.420 -1.783
C2 -0.560 -2.312 -0.776
O3 -0.923 -2.488 0.339
O4 -0.197 -1.060 -1.182
C5 -0.479 0.059 -0.436
C6 0.629 0.203 0.571
S7 0.321 1.529 1.837
C8 1.845 1.075 2.781
O9 0.674 2.839 1.233
C10 -0.680 1.199 -1.276
C11 -1.560 2.232 -0.835
O12 -1.927 1.322 -1.823
H13 0.685 -3.346 -2.068
H14 -0.532 -4.346 -1.318
H15 -0.938 -3.214 -2.650
H16 -1.388 -0.145 0.121
H17 0.770 -0.739 1.089
H18 1.602 0.502 -0.009
H19 2.793 1.098 2.223
H20 1.693 0.070 3.167
H21 1.881 1.852 3.626
H22 0.213 1.512 -1.887
H23 -1.376 3.360 -1.158
H24 -2.074 2.166 -0.025

Forces:
C1 7.1 48.4 4.9
C2 15.2 15.6 -7.1
O3 -19.8 -10.7 36.4
O4 11.9 -48.7 -68.4
C5 -10.4 -29.4 69.0
C6 43.9 33.5 -17.4
S7 48.5 -10.4 -10.0
C8 -12.1 22.4 30.1
O9 -12.6 -1.6 -2.4
C10 65.6 28.4 -24.3
C11 63.0 104.1 -102.7
O12 -38.5 -8.0 -45.7
H13 14.6 -3.4 -8.0
H14 -9.3 -21.5 8.6
H15 -8.5 -4.3 -10.6
H16 -9.7 2.5 2.9
H17 0.4 -1.3 3.1
H18 -35.3 -10.8 29.3
H19 -15.6 5.9 -5.9
H20 0.0 0.8 7.0
H21 0.4 -29.8 -27.1
H22 -23.8 -9.3 8.2
H23 -6.1 -59.7 11.1
H24 -68.8 -12.9 119.0

# N#C[C@@H](Cl)CCCl

Energy above the relaxed shape: 4.4 kcal/mol

Positions:
N1 1.123 -2.982 -0.838
C2 0.570 -2.010 -0.802
C3 -0.075 -0.668 -0.726
Cl4 -1.870 -0.880 -0.888
C5 0.271 0.000 0.558
C6 -0.312 1.386 0.691
Cl7 0.311 2.467 -0.623
H8 0.201 -0.112 -1.576
H9 -0.081 -0.587 1.363
H10 1.352 0.078 0.626
H11 -0.042 1.877 1.622
H12 -1.403 1.373 0.556

Forces:
N1 54.9 -99.7 -3.5
C2 -63.3 117.1 3.5
C3 -14.8 -44.9 2.4
Cl4 9.1 -0.5 1.5
C5 11.4 28.2 -1.6
C6 -11.9 10.9 -12.8
Cl7 -1.8 -5.0 5.6
H8 9.8 17.0 -21.2
H9 -7.5 -16.1 21.7
H10 4.3 -3.1 0.4
H11 -0.9 -4.8 -0.9
H12 10.7 1.0 4.8